# Bond dissociation enthalpies, computed (isolated molecules, 298.15 K, ±3 kJ/mol)

## C=Cc1ccc2cc(C(=O)OC)oc2c1

bond: radicals formed | bond dissociation enthalpy (kJ/mol)
C-C: vinyl radical, [CH]=C + COC(=O)c1cc2cc[c]cc2o1 | 487
C-C: C=Cc1ccc2c[c]oc2c1 + CO[C]=O | 473
C-O: C=Cc1ccc2cc([C]=O)oc2c1 + methoxy radical, C[O] | 418
C-O: C=Cc1ccc2cc(C([O])=O)oc2c1 + methyl radical, [CH3] | 372
C-H: [CH]=Cc1ccc2cc(C(=O)OC)oc2c1 + hydrogen atom, [H] | 465
C-H: C=[C]c1ccc2cc(C(=O)OC)oc2c1 + hydrogen atom, [H] | 428
C-H: C=Cc1[c]cc2cc(C(=O)OC)oc2c1 + hydrogen atom, [H] | 472
C-H: C=Cc1c[c]c2cc(C(=O)OC)oc2c1 + hydrogen atom, [H] | 475
C-H: C=Cc1ccc2[c]c(C(=O)OC)oc2c1 + hydrogen atom, [H] | 506
C-H: [CH2]OC(=O)c1cc2ccc(C=C)cc2o1 + hydrogen atom, [H] | 416
C-H: C=Cc1[c]c2oc(C(=O)OC)cc2cc1 + hydrogen atom, [H] | 484

## C=Cc1ccc2cc(C(C)(C)C)oc2c1

C-C: vinyl radical, [CH]=C + CC(C)(C)c1cc2cc[c]cc2o1 | 487
C-C: C=Cc1ccc2c[c]oc2c1 + tert-butyl radical, C[C](C)C | 462
C-C: C=Cc1ccc2cc([C](C)C)oc2c1 + methyl radical, [CH3] | 302
C-H: [CH]=Cc1ccc2cc(C(C)(C)C)oc2c1 + hydrogen atom, [H] | 464
C-H: C=[C]c1ccc2cc(C(C)(C)C)oc2c1 + hydrogen atom, [H] | 430
C-H: C=Cc1[c]cc2cc(C(C)(C)C)oc2c1 + hydrogen atom, [H] | 471
C-H: C=Cc1c[c]c2cc(C(C)(C)C)oc2c1 + hydrogen atom, [H] | 474
C-H: C=Cc1ccc2[c]c(C(C)(C)C)oc2c1 + hydrogen atom, [H] | 501
C-H: [CH2]C(C)(C)c1cc2ccc(C=C)cc2o1 + hydrogen atom, [H] | 430
C-H: C=Cc1[c]c2oc(C(C)(C)C)cc2cc1 + hydrogen atom, [H] | 479